Calculated positions (Å), relaxed molecules. Atoms in no particular order

| atom | x (Å) | y (Å) | z (Å) |
| --- | --- | --- | --- |
| C1 | -2.301 | -0.772 | -1.199 |
| C2 | -0.606 | -2.816 | -0.974 |
| C3 | 0.342 | -3.916 | -0.838 |
| H4 | 2.751 | 0.895 | 0.406 |
| H5 | -2.681 | -0.679 | -2.215 |
| O6 | -1.039 | 1.205 | -1.719 |
| H7 | 1.691 | 1.564 | -0.851 |
| H8 | -0.005 | -4.636 | -0.099 |
| H9 | 1.210 | 0.119 | 0.015 |
| H10 | 2.661 | 2.105 | 2.471 |
| H11 | 1.105 | 2.958 | 2.991 |
| C12 | -0.400 | 2.297 | 0.873 |
| S13 | -1.504 | 0.858 | 0.861 |
| C14 | -1.555 | 0.517 | -0.875 |
| H15 | 1.315 | -3.545 | -0.519 |
| H16 | -0.787 | 2.973 | 1.631 |
| H17 | -0.508 | 2.752 | -0.113 |
| C18 | 1.027 | 1.925 | 1.152 |
| H19 | -3.142 | -0.893 | -0.516 |
| C20 | -1.390 | -1.908 | -1.084 |
| H21 | 0.471 | -4.434 | -1.787 |
| C22 | 1.629 | 2.351 | 2.265 |
| C23 | 1.716 | 1.080 | 0.125 |

Bonds of each atom but hydrogen, with their lengths:
C1: H5 1.089, C14 1.524, H19 1.090, C20 1.461
C2: C3 1.458, C20 1.205
C3: C2 1.458, H8 1.089, H15 1.089, H21 1.089
O6: C14 1.205
C12: S13 1.814, H16 1.087, H17 1.091, C18 1.501
S13: C12 1.814, C14 1.770
C14: C1 1.524, O6 1.205, S13 1.770
C18: C12 1.501, C22 1.335, C23 1.498
C20: C1 1.461, C2 1.205
C22: H10 1.081, H11 1.082, C18 1.335
C23: H4 1.088, H7 1.090, H9 1.092, C18 1.498

Double bonds: O6=C14, C18=C22
Triple bond: C2#C20

SMILES: C=C(C)CSC(=O)CC#CC

Atoms in the order of the SMILES: C22, C18, C23, C12, S13, C14, O6, C1, C20, C2, C3

---

| atom | x (Å) | y (Å) | z (Å) |
| --- | --- | --- | --- |
| S1 | -0.029 | 1.991 | -0.098 |
| O2 | -0.839 | -0.498 | -0.389 |
| H3 | 1.440 | 0.657 | -1.457 |
| C4 | 1.569 | 1.463 | -0.741 |
| H5 | 2.005 | 2.323 | -1.242 |
| H6 | -1.441 | 0.666 | 1.224 |
| H7 | 2.223 | 1.152 | 0.069 |
| F8 | -2.112 | -1.772 | 0.921 |
| H9 | 0.240 | 0.065 | 1.287 |
| C10 | -0.542 | 0.464 | 0.644 |
| F11 | -1.384 | -2.502 | -0.973 |
| C12 | -1.089 | -1.736 | 0.059 |
| F13 | -0.040 | -2.274 | 0.694 |

Bonds of each atom but hydrogen, with their lengths:
S1: C4 1.802, C10 1.774
O2: C10 1.442, C12 1.340
C4: S1 1.802, H3 1.086, H5 1.087, H7 1.087
F8: C12 1.338
C10: S1 1.774, O2 1.442, H6 1.089, H9 1.088
F11: C12 1.319
C12: O2 1.340, F8 1.338, F11 1.319, F13 1.339
F13: C12 1.339

SMILES: CSCOC(F)(F)F

Atoms in the order of the SMILES: C4, S1, C10, O2, C12, F11, F13, F8

---

| atom | x (Å) | y (Å) | z (Å) |
| --- | --- | --- | --- |
| C1 | 1.384 | -3.375 | -0.510 |
| H2 | -2.266 | 1.274 | 0.334 |
| H3 | 0.040 | 5.558 | 0.721 |
| C4 | 0.816 | -4.755 | -0.741 |
| O5 | 0.839 | -1.128 | -0.161 |
| C6 | -1.722 | 2.204 | 0.417 |
| H7 | 1.542 | 1.081 | 0.061 |
| H8 | 2.006 | -3.070 | -1.351 |
| H9 | 2.021 | -3.367 | 0.375 |
| H10 | -3.465 | 3.424 | 0.675 |
| F11 | 1.870 | -5.639 | -0.909 |
| C12 | -2.385 | 3.405 | 0.606 |
| C13 | -0.330 | 2.220 | 0.331 |
| C14 | 0.460 | 1.003 | 0.127 |
| C15 | 0.319 | 3.445 | 0.443 |
| C16 | 0.282 | -2.369 | -0.324 |
| H17 | 1.398 | 3.511 | 0.384 |
| N18 | -1.773 | 4.591 | 0.714 |
| C19 | -0.443 | 4.593 | 0.632 |
| N20 | -0.131 | -0.124 | 0.028 |
| O21 | -0.888 | -2.603 | -0.320 |
| H22 | 0.222 | -5.090 | 0.105 |
| H23 | 0.202 | -4.786 | -1.639 |

Bonds of each atom but hydrogen, with their lengths:
C1: C4 1.510, H8 1.090, H9 1.090, C16 1.504
C4: C1 1.510, F11 1.386, H22 1.087, H23 1.088
O5: C16 1.370, N20 1.409
C6: H2 1.081, C12 1.385, C13 1.395
F11: C4 1.386
C12: C6 1.385, H10 1.082, N18 1.339
C13: C6 1.395, C14 1.465, C15 1.391
C14: H7 1.087, C13 1.465, N20 1.276
C15: C13 1.391, H17 1.083, C19 1.391
C16: C1 1.504, O5 1.370, O21 1.193
N18: C12 1.339, C19 1.333
C19: H3 1.083, C15 1.391, N18 1.333
N20: O5 1.409, C14 1.276
O21: C16 1.193

Double bonds: C14=N20, C16=O21
Aromatic bonds: C6:C12, C6:C13, C12:N18, C13:C15, C15:C19, N18:C19

SMILES: O=C(CCF)O/N=C/c1ccncc1

Atoms in the order of the SMILES: O21, C16, C1, C4, F11, O5, N20, C14, C13, C15, C19, N18, C12, C6

---

| atom | x (Å) | y (Å) | z (Å) |
| --- | --- | --- | --- |
| C1 | 2.293 | -1.444 | 0.267 |
| C2 | 0.531 | 0.380 | 0.058 |
| C3 | -2.117 | 1.766 | 0.736 |
| H4 | -1.605 | 2.826 | -1.130 |
| C5 | 1.735 | -3.782 | -0.412 |
| C6 | -0.088 | 1.451 | -0.753 |
| H7 | 0.437 | 1.746 | -1.653 |
| O8 | 0.077 | 0.033 | 1.135 |
| H9 | 2.725 | -3.927 | -0.827 |
| C10 | -4.463 | 3.022 | 0.570 |
| H11 | 1.571 | -0.524 | -1.562 |
| H12 | 2.389 | -1.150 | 1.313 |
| H13 | 2.535 | 0.543 | -0.571 |
| C14 | -1.246 | 2.056 | -0.457 |
| H15 | -2.265 | 0.692 | 0.837 |
| H16 | 3.285 | -1.714 | -0.097 |
| C17 | -3.406 | 2.451 | 0.656 |
| H18 | -5.398 | 3.520 | 0.508 |
| H19 | 0.392 | -2.516 | 0.573 |
| H20 | -1.596 | 2.062 | 1.648 |
| C21 | 1.778 | -0.247 | -0.524 |
| C22 | 1.387 | -2.631 | 0.160 |
| H23 | 1.046 | -4.613 | -0.474 |

Bonds of each atom but hydrogen, with their lengths:
C1: H12 1.091, H16 1.091, C21 1.524, C22 1.497
C2: C6 1.479, O8 1.219, C21 1.512
C3: C14 1.505, H15 1.089, C17 1.462, H20 1.091
C5: H9 1.083, C22 1.332, H23 1.081
C6: C2 1.479, H7 1.083, C14 1.340
O8: C2 1.219
C10: C17 1.204, H18 1.061
C14: C3 1.505, H4 1.084, C6 1.340
C17: C3 1.462, C10 1.204
C21: C1 1.524, C2 1.512, H11 1.094, H13 1.095
C22: C1 1.497, C5 1.332, H19 1.083

Double bonds: C2=O8, C5=C22, C6=C14
Triple bond: C10#C17

SMILES: C#CC/C=C\C(=O)CCC=C

Atoms in the order of the SMILES: C10, C17, C3, C14, C6, C2, O8, C21, C1, C22, C5

---

| atom | x (Å) | y (Å) | z (Å) |
| --- | --- | --- | --- |
| C1 | -0.304 | 0.580 | -0.512 |
| C2 | 0.361 | 1.239 | -3.998 |
| C3 | 0.653 | 1.157 | -1.528 |
| H4 | -1.490 | 0.845 | 1.989 |
| O5 | -1.477 | 0.858 | -0.438 |
| H6 | -0.158 | 1.582 | -4.881 |
| O7 | 0.322 | -0.252 | 0.329 |
| H8 | -0.173 | -1.686 | 3.973 |
| H9 | 0.944 | -3.105 | 3.557 |
| H10 | 1.440 | 0.435 | -1.735 |
| C11 | -0.038 | 1.595 | -2.779 |
| C12 | -0.528 | -0.816 | 1.393 |
| H13 | 1.220 | 0.596 | -4.143 |
| H14 | 1.126 | 2.013 | -1.036 |
| N15 | -0.904 | 0.125 | 2.383 |
| C16 | 0.279 | -1.954 | 1.937 |
| C17 | 0.357 | -2.261 | 3.228 |
| H18 | 0.798 | -2.543 | 1.193 |
| H19 | -1.427 | -1.173 | 0.894 |
| H20 | -0.906 | 2.228 | -2.652 |
| H21 | -0.096 | 0.538 | 2.827 |

Bonds of each atom but hydrogen, with their lengths:
C1: C3 1.510, O5 1.208, O7 1.338
C2: H6 1.080, C11 1.331, H13 1.083
C3: C1 1.510, H10 1.088, C11 1.495, H14 1.095
O5: C1 1.208
O7: C1 1.338, C12 1.474
C11: C2 1.331, C3 1.495, H20 1.082
C12: O7 1.474, N15 1.417, C16 1.497, H19 1.088
N15: H4 1.008, C12 1.417, H21 1.010
C16: C12 1.497, C17 1.329, H18 1.082
C17: H8 1.080, H9 1.079, C16 1.329

Double bonds: C1=O5, C2=C11, C16=C17

SMILES: C=CCC(=O)O[C@H](N)C=C

Atoms in the order of the SMILES: C2, C11, C3, C1, O5, O7, C12, N15, C16, C17

---

| atom | x (Å) | y (Å) | z (Å) |
| --- | --- | --- | --- |
| H1 | -2.100 | -1.052 | 0.882 |
| C2 | 1.468 | -0.587 | 0.630 |
| H3 | -1.267 | 0.734 | -0.987 |
| H4 | -0.710 | -1.711 | 1.785 |
| H5 | -0.626 | 1.007 | 0.646 |
| C6 | -1.363 | -1.850 | 0.926 |
| H7 | 1.077 | -0.386 | -1.461 |
| F8 | -0.402 | 3.170 | -0.698 |
| C9 | 0.344 | 2.080 | -0.889 |
| H10 | 2.321 | -1.253 | 0.422 |
| F11 | 1.515 | 2.278 | -0.272 |
| C12 | -0.360 | 0.843 | -0.396 |
| C13 | 0.516 | -0.392 | -0.526 |
| F14 | 0.607 | 2.003 | -2.203 |
| H15 | -1.878 | -2.803 | 1.015 |
| O16 | 1.277 | -0.131 | 1.731 |
| S17 | -0.418 | -1.949 | -0.605 |

Bonds of each atom but hydrogen, with their lengths:
C2: H10 1.102, C13 1.510, O16 1.207
C6: H1 1.087, H4 1.088, H15 1.087, S17 1.802
F8: C9 1.335
C9: F8 1.335, F11 1.338, C12 1.506, F14 1.342
F11: C9 1.338
C12: H3 1.088, H5 1.088, C9 1.506, C13 1.520
C13: C2 1.510, H7 1.090, C12 1.520, S17 1.817
F14: C9 1.342
O16: C2 1.207
S17: C6 1.802, C13 1.817

Double bond: C2=O16

SMILES: CS[C@H](C=O)CC(F)(F)F

Atoms in the order of the SMILES: C6, S17, C13, C2, O16, C12, C9, F8, F14, F11